## Computed tautomers (isolated molecules, 298.15 K, ±1.7 kJ/mol)

tautomer A,tautomer B,ΔH (A to B) (kJ/mol),ΔG (A to B) (kJ/mol)
N#CCN1CC1C(=N)O,N#CCN1CC1C(N)=O,-56,-57
N#CCN1CC1=C(N)O,N#CCN1CC1C(N)=O,-154,-152
N=C(O)N1CC1,NC(=O)N1CC1,-70,-72
OC=C1CN1C1CCC1,O=CC1CN1C1CCC1,-82,-81
OC=C1CN1CF,O=CC1CN1CF,-86,-86